Conformers of C#C/C=C(/O)COC(F)(F)F (computed, isolated molecules, atoms numbered as in the SMILES, hydrogens last, machine-learned potential, ±0.1 kcal/mol)

conformer  shape                                                                                                       ΔE (kcal/mol)
1          C3-C4-O5-H14 164°; C3-C4-C6-O7 -144°; C4-C6-O7-C8 -175°; C6-O7-C8-F9 -180°; hydrogen bond O5-H···O7 2.12 Å  0.00
2          C3-C4-O5-H14 -167°; C3-C4-C6-O7 149°; C4-C6-O7-C8 -94°; C6-O7-C8-F9 178°; hydrogen bond O5-H···O7 2.15 Å    0.34
3          C3-C4-O5-H14 -172°; C3-C4-C6-O7 126°; C4-C6-O7-C8 119°; C6-O7-C8-F9 -62°                                    0.94
4          C3-C4-O5-H14 -4°; C3-C4-C6-O7 113°; C4-C6-O7-C8 174°; C6-O7-C8-F9 58°                                       1.35
5          C3-C4-O5-H14 -5°; C3-C4-C6-O7 125°; C4-C6-O7-C8 -81°; C6-O7-C8-F9 64°                                       1.59